## Computed geometry (gas phase, Å, at the energy minimum)

24
C6H14N2OS
H -1.5531 2.3369 -2.0782
H 1.3519 0.2426 -0.8804
H 0.0319 2.2653 -2.8488
N -1.0814 0.0575 0.3326
H 2.1209 -2.2557 1.0305
C -0.7958 1.4764 0.4286
O 0.4265 -0.5632 1.9202
H -1.8663 -0.2480 -0.2114
C -0.5823 1.8394 -2.0562
C 0.0954 1.9936 -0.7008
H 2.1004 1.7269 -1.4651
H -0.3106 1.6351 1.3897
C -0.4305 -0.8559 1.1038
H 1.9518 1.4283 0.2734
S 1.6106 -3.4190 0.6088
C 0.0111 -3.1923 1.4558
C 1.4571 1.3116 -0.6897
H 0.2381 3.0608 -0.5060
H -0.7324 0.7841 -2.2920
N -0.8360 -2.1695 0.8998
H -0.4981 -4.1494 1.3904
H 0.2004 -2.9555 2.4960
H -1.7427 2.0185 0.4302
H -1.1668 -2.3684 -0.0312
SMILES: CC(C)CNC(=O)NCS